# Enthalpies of isomers of C8H15NO (computed, isolated molecules, 298.15 K, from a machine-learned potential, ±0.009 eV)

isomer              ΔH relative to the lowest isomer listed (eV)
C=C(C)/C=C/N(C)COC  0.000
C=C(C)/C=C\N(C)COC  0.298